## Conformers of C/N=C(\O)CSC, calculated (isolated molecules, atoms numbered as in the SMILES, hydrogens last, ±0.1 kcal/mol)

conformer: shape, energy above the lowest (kcal/mol)
1: N2-C3-O4-H11 167°; N2-C3-C5-S6 -139°; C3-C5-S6-C7 62°, 0.00
2: N2-C3-O4-H11 -4°; N2-C3-C5-S6 98°; C3-C5-S6-C7 -72°, 2.64
3: N2-C3-O4-H11 -1°; N2-C3-C5-S6 107°; C3-C5-S6-C7 82°, 3.38
4: N2-C3-O4-H11 -1°; N2-C3-C5-S6 117°; C3-C5-S6-C7 -175°, 4.93
5: N2-C3-O4-H11 -177°; N2-C3-C5-S6 -104°; C3-C5-S6-C7 -75°, 5.49